# Enthalpies of isomers (calculated, isolated molecules, 298.15 K)

## C15H27NOS2 (±0.04 eV)

isomer	ΔH relative to the lowest isomer listed (eV)
CCO[C@]1(C[C@H]2CCC[C@H]3SCC[C@]23C)CSCN1	0.000
O[C@H]([C@H]1CS[C@H]2CCS[C@@H]2C1)[C@H]1CCCCCCN1	0.192
C(C[C@H]1CCSCS1)C[C@H]1CCC[C@@H]2COCN[C@@H]12	0.281

## C10H18O (±0.009 eV)

isomer	ΔH relative to the lowest isomer listed (eV)
C=CC[C@@H]1CC[C@@H](CO)CC1	0.000
C=CC[C@@H]1CC[C@H](CO)CC1	0.068

## C6H9NO2 (±0.008 eV)

isomer	ΔH relative to the lowest isomer listed (eV)
C=CCN/C=C\C(=O)O	0.000
C=CCN/C=C/C(=O)O	0.153